Reaction thermochemistry, calculated (gas phase, 298.15 K, ±2 kJ/mol):

{"reaction": "CC=CC=CSC + water, O ⇌ CC=CC(O)CSC", "type": "addition of water to the C=C bond", "delta_h_kj_per_mol": -26.1, "gibbs_energy_of_reaction_kj_per_mol": 22.1}
{"reaction": "CC=CC=CSC + chlorine, ClCl ⇌ CC=CC=CSCCl + hydrogen chloride, Cl", "type": "chlorination of a saturated carbon", "delta_h_kj_per_mol": -112.6, "gibbs_energy_of_reaction_kj_per_mol": -110.5}
{"reaction": "CC=CC=CSC + water, O ⇌ CSC=CCC(C)O", "type": "addition of water to the C=C bond", "delta_h_kj_per_mol": -29.0, "gibbs_energy_of_reaction_kj_per_mol": 18.4}
{"reaction": "CC=CC=CSC + hydrogen chloride, Cl ⇌ CC=CCC(Cl)SC", "type": "addition of hydrogen chloride to the C=C bond", "delta_h_kj_per_mol": -39.8, "gibbs_energy_of_reaction_kj_per_mol": 4.9}
{"reaction": "CC=CC=CSC + hydrogen chloride, Cl ⇌ CCC(Cl)C=CSC", "type": "addition of hydrogen chloride to the C=C bond", "delta_h_kj_per_mol": -45.2, "gibbs_energy_of_reaction_kj_per_mol": 0.5}
{"reaction": "CC=CC=CSC + chlorine, ClCl ⇌ CSC=CC=CCCl + hydrogen chloride, Cl", "type": "chlorination of a saturated carbon", "delta_h_kj_per_mol": -115.4, "gibbs_energy_of_reaction_kj_per_mol": -113.3}
{"reaction": "CC=CC=CSC + hydrogen peroxide, OO ⇌ CC=CC=CS(C)=O + water, O", "type": "oxidation of the sulfur atom with hydrogen peroxide", "delta_h_kj_per_mol": -214.1, "gibbs_energy_of_reaction_kj_per_mol": -207.0}
{"reaction": "CC=CC=CSC + 1,3-butadiene, C=CC=C ⇌ CSC=CC1CC=CCC1C", "type": "Diels-Alder reaction with 1,3-butadiene", "delta_h_kj_per_mol": -146.8, "gibbs_energy_of_reaction_kj_per_mol": -84.0}